Calculated effects of one substituent (gas phase)

**Length of the C=C bond**

substituent: molecule; length of the C=C bond (Å)
H: O=C=CCCF; 1.312
benzyl: O=C=C(CCF)Cc1ccccc1; 1.314
cyclobutyl: O=C=C(CCF)C1CCC1; 1.314
chloro: O=C=C(Cl)CCF; 1.317
acetoxy: CC(=O)OC(=C=O)CCF; 1.320
4-methylphenyl: Cc1ccc(C(=C=O)CCF)cc1; 1.321
trifluoromethoxy: O=C=C(CCF)OC(F)(F)F; 1.323
cyano: N#CC(=C=O)CCF; 1.327

**Length of the C=O bond**

substituent: molecule; length of the C=O bond (Å)
bromo: C=CCOC(=O)c1cccc(Br)c1; 1.207
ethyl: C=CCOC(=O)c1cccc(CC)c1; 1.207
isopropyl: C=CCOC(=O)c1cccc(C(C)C)c1; 1.207
tert-butyl: C=CCOC(=O)c1cccc(C(C)(C)C)c1; 1.207
amino: C=CCOC(=O)c1cccc(N)c1; 1.207
ethynyl: C#Cc1cccc(C(=O)OCC=C)c1; 1.207
hydroxy: C=CCOC(=O)c1cccc(O)c1; 1.207
acetyl: C=CCOC(=O)c1cccc(C(C)=O)c1; 1.208

**Length of the O-S bond**

substituent: molecule; length of the O-S bond (Å)
hydroxy: CS(=O)(=O)OCCO; 1.574
propargyl: C#CCCCOS(C)(=O)=O; 1.579
phenyl: CS(=O)(=O)OCCc1ccccc1; 1.581
cyanomethyl: CS(=O)(=O)OCCCC#N; 1.582
4-cyanophenyl: CS(=O)(=O)OCCc1ccc(C#N)cc1; 1.583
ethynyl: C#CCCOS(C)(=O)=O; 1.585
methylthio: CSCCOS(C)(=O)=O; 1.586
chloro: CS(=O)(=O)OCCCl; 1.588